**Computed geometry and vibrations of O=CC/C(=N/O)B(O)O, C3H6BNO4 (gas phase, Å, at the energy minimum)**

Frequencies (harmonic, cm-1): 50, 57, 64, 141, 235, 282, 298, 352, 405, 421, 434, 456, 595, 659, 672, 690, 718, 784, 947, 1020, 1032, 1057, 1078, 1185, 1236, 1297, 1371, 1393, 1423, 1444, 1474, 1668, 1786, 2921, 3052, 3116, 3798, 3853, 3854
Zero-point energy: 67.6 kcal/mol
Entropy at 298.15 K (vibrations below 60 cm^-1 counted as 60): 409.8 J/(mol K)
Rotational constants (GHz): 2.476, 1.114, 0.807

15
C3H6BNO4
O -2.51 -1.26 1.78
C -1.86 -0.91 0.83
C -1.23 0.46 0.71
C -0.04 0.49 -0.21
N -0.20 1.23 -1.25
O 0.93 1.22 -2.09
B 1.23 -0.38 0.16
O 2.39 -0.39 -0.54
O 1.08 -1.14 1.27
H -1.71 -1.58 -0.04
H -0.96 0.79 1.71
H -2.00 1.14 0.32
H 0.67 1.81 -2.80
H 2.33 0.18 -1.31
H 1.86 -1.66 1.47